# Reaction thermochemistry (calculated, isolated molecules, 298.15 K, ±0.4 to 0.9 kcal/mol)

reaction	type	heat of reaction (kcal/mol)
C#Cc1ccc2c(C3CC3)c[nH]c2c1 + O[N+](=O)[O-] (nitric acid) → C#Cc1cc2[nH]cc(C3CC3)c2cc1[N+](=O)[O-] + O (water)	nitration of the aromatic ring with nitric acid	-26.9
C#Cc1ccc2c(C3CC3)c[nH]c2c1 + ClCl (chlorine) → C#Cc1ccc2c(C3CC3Cl)c[nH]c2c1 + Cl (hydrogen chloride)	chlorination of a saturated carbon	-28.7
C#Cc1ccc2c(C3CC3)c[nH]c2c1 + O[N+](=O)[O-] (nitric acid) → C#Cc1ccc2c(C3CC3)c[nH]c2c1[N+](=O)[O-] + O (water)	nitration of the aromatic ring with nitric acid	-28.9
C#Cc1ccc2c(C3CC3)c[nH]c2c1 + ClCl (chlorine) → C#Cc1ccc2c(C3CC3)c[nH]c2c1Cl + Cl (hydrogen chloride)	chlorination of the aromatic ring	-29.6
C#CCC(N)=O + C (methane) → C#C (acetylene) + CCC(N)=O	exchange of groups with methane	7.0
C#CCC(N)=O + ClCl (chlorine) → C#CC(Cl)C(N)=O + Cl (hydrogen chloride)	chlorination of a saturated carbon	-22.3
C#CCC(N)=O + C (methane) → C#CCC (ethylacetylene) + NC=O (formamide)	exchange of groups with methane	8.5
C#CCC(N)=O + [H][H] (hydrogen) → C=CCC(N)=O	hydrogenation of the C#C bond to C=C	-39.0
CP(C)C[N+](=O)[O-] + ClCl (chlorine) → CP(C)C(Cl)[N+](=O)[O-] + Cl (hydrogen chloride)	chlorination of a saturated carbon	-23.3
CP(C)C[N+](=O)[O-] + ClCl (chlorine) → CP(CCl)C[N+](=O)[O-] + Cl (hydrogen chloride)	chlorination of a saturated carbon	-25.0
CP(C)C[N+](=O)[O-] + 3 [H][H] (hydrogen) → CP(C)CN + 2 O (water)	reduction of the nitro group with hydrogen	-100.5
CSC(O)(O)Cc1ccc(C)cc1 + ClCl (chlorine) → CSC(O)(O)Cc1ccc(CCl)cc1 + Cl (hydrogen chloride)	chlorination of a saturated carbon	-27.1
CSC(O)(O)Cc1ccc(C)cc1 → CSC(O)=Cc1ccc(C)cc1 + O (water)	loss of water	13.7
CSC(O)(O)Cc1ccc(C)cc1 + ClCl (chlorine) → CSC(O)(O)Cc1ccc(C)cc1Cl + Cl (hydrogen chloride)	chlorination of the aromatic ring	-29.6
CSC(O)(O)Cc1ccc(C)cc1 + ClCl (chlorine) → CSC(O)(O)C(Cl)c1ccc(C)cc1 + Cl (hydrogen chloride)	chlorination of a saturated carbon	-28.4